## Conformers (calculated, isolated molecules, atoms numbered as in the SMILES, hydrogens last, ±0.4 kJ/mol)

### CNc1cc2nc(CCCn3nnnc3C=O)cnc2cn1

| conformer | shape | energy above the lowest (kJ/mol) |
| --- | --- | --- |
| 1 | C1-N2-C3-C4 -10°; N6-C7-C8-C9 -30°; C7-C8-C9-C10 -79°; C8-C9-C10-N11 56°; C9-C10-N11-N12 -97° | 0.0 |
| 2 | C1-N2-C3-C4 -7°; N6-C7-C8-C9 -90°; C7-C8-C9-C10 63°; C8-C9-C10-N11 58°; C9-C10-N11-N12 46° | 4.4 |
| 3 | C1-N2-C3-C4 166°; N6-C7-C8-C9 -33°; C7-C8-C9-C10 -74°; C8-C9-C10-N11 68°; C9-C10-N11-N12 78° | 6.5 |
| 4 | C1-N2-C3-C4 167°; N6-C7-C8-C9 -110°; C7-C8-C9-C10 83°; C8-C9-C10-N11 -59°; C9-C10-N11-N12 -69° | 10.8 |
| 5 | C1-N2-C3-C4 168°; N6-C7-C8-C9 0°; C7-C8-C9-C10 176°; C8-C9-C10-N11 61°; C9-C10-N11-N12 -97° | 16.2 |

### C=C[C@H](O/C=C/C#N)c1ccccc1

| conformer | shape | energy above the lowest (kJ/mol) |
| --- | --- | --- |
| 1 | C1-C2-C3-O4 130°; C2-C3-O4-C5 163°; C3-O4-C5-C6 4°; C2-C3-C9-C10 -95° | 0.0 |
| 2 | C1-C2-C3-O4 0°; C2-C3-O4-C5 166°; C3-O4-C5-C6 3°; C2-C3-C9-C10 80° | 1.4 |
| 3 | C1-C2-C3-O4 132°; C2-C3-O4-C5 169°; C3-O4-C5-C6 176°; C2-C3-C9-C10 -100° | 3.8 |
| 4 | C1-C2-C3-O4 -132°; C2-C3-O4-C5 75°; C3-O4-C5-C6 0°; C2-C3-C9-C10 88° | 4.6 |

### C=C[C@H](O/C=C\C#N)c1ccccc1

| conformer | shape | energy above the lowest (kJ/mol) |
| --- | --- | --- |
| 1 | C1-C2-C3-O4 2°; C2-C3-O4-C5 174°; C3-O4-C5-C6 177°; C2-C3-C9-C10 -109° | 0.0 |
| 2 | C1-C2-C3-O4 133°; C2-C3-O4-C5 168°; C3-O4-C5-C6 175°; C2-C3-C9-C10 78° | 0.6 |
| 3 | C1-C2-C3-O4 -123°; C2-C3-O4-C5 170°; C3-O4-C5-C6 168°; C2-C3-C9-C10 84° | 1.9 |
| 4 | C1-C2-C3-O4 -124°; C2-C3-O4-C5 167°; C3-O4-C5-C6 -11°; C2-C3-C9-C10 -96° | 2.5 |

### O=C=C(C=O)COC(F)(F)F

| conformer | shape | energy above the lowest (kJ/mol) |
| --- | --- | --- |
| 1 | C2-C3-C4-O5 -180°; C2-C3-C6-O7 -86°; C3-C6-O7-C8 -174°; C6-O7-C8-F9 60° | 0.0 |
| 2 | C2-C3-C4-O5 -178°; C2-C3-C6-O7 -71°; C3-C6-O7-C8 -86°; C6-O7-C8-F9 -60° | 1.3 |
| 3 | C2-C3-C4-O5 179°; C2-C3-C6-O7 -38°; C3-C6-O7-C8 -180°; C6-O7-C8-F9 60° | 3.2 |
| 4 | C2-C3-C4-O5 1°; C2-C3-C6-O7 93°; C3-C6-O7-C8 -95°; C6-O7-C8-F9 175° | 4.7 |
| 5 | C2-C3-C4-O5 1°; C2-C3-C6-O7 93°; C3-C6-O7-C8 174°; C6-O7-C8-F9 -61° | 4.9 |